# Computed bond lengths and angles of Cc1ccccc1/N=N/[C@H]1C[C@@H]2C[C@H](C)C[C@@]23CNC[C@H]3O1 (isolated molecules, atoms numbered as in the SMILES, hydrogens last)

bond	length (Å)
C1-C2	1.503
C2:C3	1.395
C3:C4	1.389
C4:C5	1.393
C5:C6	1.385
C6:C7	1.395
C7-N8	1.429
N8=N9	1.245
N9-C10	1.458
C10-C11	1.518
C11-C12	1.526
C12-C13	1.526
C13-C14	1.527
C14-C15	1.518
C14-C16	1.540
C16-C17	1.548
C17-C18	1.523
C18-N19	1.466
N19-C20	1.475
C20-C21	1.521
C21-O22	1.421
C7:C2	1.399
O22-C10	1.406
C17-C12	1.539
C21-C17	1.536
C1-H23	1.088
C1-H24	1.089
C1-H25	1.088
C3-H26	1.082
C4-H27	1.081
C5-H28	1.081
C6-H29	1.080
C10-H30	1.097
C11-H31	1.092
C11-H32	1.092
C12-H33	1.095
C13-H34	1.095
C13-H35	1.091
C14-H36	1.094
C15-H37	1.090
C15-H38	1.090
C15-H39	1.092
C16-H40	1.090
C16-H41	1.094
C18-H42	1.096
C18-H43	1.091
N19-H44	1.008
C20-H45	1.090
C20-H46	1.091
C21-H47	1.096

angle	value (degrees)
C1-C2-C3	120.7
C1-C2-C7	121.5
C3-C2-C7	117.8
C2-C3-C4	121.3
C3-C4-C5	120.1
C4-C5-C6	119.7
C5-C6-C7	119.8
C6-C7-N8	122.7
C6-C7-C2	121.4
N8-C7-C2	115.9
C7-N8-N9	114.7
N8-N9-C10	111.3
N9-C10-C11	108.9
N9-C10-O22	105.7